# Calculated electron affinities of radicals (gas phase, 298.15 K, machine-learned potential, ±0.5 kcal/mol)

radical: anion; electron affinity (kcal/mol)
COC(=O)[CH]N[N+](=O)[O-]: COC(=O)[CH-]N[N+](=O)[O-]; 51.0